Calculated bond strengths of COCC(=O)C(=O)O (gas phase, 298.15 K, some bonds left out, from a machine-learned potential, ±1.9 kJ/mol):

bond	radicals formed	bond dissociation enthalpy (kJ/mol)
C-O	C[O] (methoxy radical) + [CH2]C(=O)C(=O)O	314
C-H	CO[CH]C(=O)C(=O)O + [H] (hydrogen atom)	330
C-C	COC[C]=O + O=[C]O	332
C-C	[CH2]OC + O=[C]C(=O)O	341
C-O	[CH3] (methyl radical) + [O]CC(=O)C(=O)O	358
C-H	[CH2]OCC(=O)C(=O)O + [H] (hydrogen atom)	408
C-O	COCC(=O)[C]=O + [OH] (hydroxyl radical)	444